# Interaction energies (computed, gas phase, molecules kept rigid in the shapes that they have in contact, zero with the same shapes far apart, ±0.004 eV)

## formaldehyde (C=O) and cyclopentane (C1CCCC1), O···C

distance (Å): interaction energy (eV)
- 3.04: -0.038
- 3.24: -0.076
- 3.44: -0.085
- 3.64: -0.080
- 3.84: -0.070
- 4.14: -0.053
- 4.44: -0.039
- 4.94: -0.023
- 5.44: -0.013
- 6.44: -0.005
- 7.44: -0.002
- 9.44: -0.001

## O=CCCBr and pyridine (c1ccncc1), Br···N

- 3.24: -0.204
- 3.44: -0.246
- 3.64: -0.256
- 3.84: -0.249
- 4.04: -0.234
- 4.34: -0.204
- 4.64: -0.172
- 5.14: -0.125
- 5.64: -0.088
- 6.64: -0.043
- 7.64: -0.023
- 9.64: -0.009

## hydrogen fluoride (F) and glyoxal (O=CC=O), H···O

- 1.36: -0.020
- 1.56: -0.265
- 1.76: -0.315
- 1.96: -0.292
- 2.16: -0.245
- 2.46: -0.174
- 2.76: -0.119
- 3.26: -0.061
- 3.76: -0.031
- 4.76: -0.008
- 5.76: -0.001
- 7.76: 0.001

## methylammonium (C[NH3+]) and dimethyl ether (COC), H···O

- 1.20: -0.420
- 1.40: -0.890
- 1.60: -0.988
- 1.80: -0.936
- 2.00: -0.833
- 2.30: -0.669
- 2.60: -0.532
- 3.10: -0.373
- 3.60: -0.276
- 4.60: -0.167
- 5.60: -0.111
- 7.60: -0.060

## O[C@@H](Cl)CF and water (O), H···O

- 1.40: -0.114
- 1.60: -0.350
- 1.80: -0.400
- 2.00: -0.374
- 2.20: -0.322
- 2.50: -0.240
- 2.80: -0.173
- 3.30: -0.099
- 3.80: -0.058
- 4.80: -0.022
- 5.80: -0.009
- 7.80: -0.003

## S[C@@H]1CS1 and toluene (Cc1ccccc1), S···C

- 3.16: -0.118
- 3.36: -0.206
- 3.56: -0.227
- 3.76: -0.216
- 3.96: -0.191
- 4.26: -0.151
- 4.56: -0.115
- 5.06: -0.071
- 5.56: -0.044
- 6.56: -0.018
- 7.56: -0.008
- 9.56: -0.002